**Computed electron affinities of radicals (gas phase, 298.15 K, ±0.5 kcal/mol)**

radical	anion	electron affinity (kcal/mol)
[O]CCc1ccc(Cl)cc1	[O-]CCc1ccc(Cl)cc1	51.9
[O]P(=O)(O)c1ccc([N+](=O)[O-])cc1	O=[N+]([O-])c1ccc(P(=O)([O-])O)cc1	111.6